Relaxed molecules: calculated positions (Å); atoms in the order of the SMILES, hydrogens last

CC(=O)/C=[O+]/[O-]:

Bonds of each atom but hydrogen, with their lengths:
C1: C2 1.501, H7 1.088, H8 1.089, H9 1.084
C2: C1 1.501, O3 1.216, C4 1.470
O3: C2 1.216
C4: C2 1.470, O5 1.282, H10 1.082
O5: C4 1.282, O6 1.328
O6: O5 1.328

Double bonds: C2=O3, C4=O5

Angles: C1–C2–O3 124°, C1–C2–C4 119°, O3–C2–C4 117°, C2–C4–O5 118°, C4–O5–O6 118°

C1: at (-0.420, 0.931, 0.946)
C2: at (-0.152, -0.512, 0.632)
O3: at (-0.309, -1.421, 1.424)
C4: at (0.331, -0.862, -0.712)
O5: at (0.508, 0.094, -1.548)
O6: at (0.946, -0.209, -2.765)
H7: at (0.488, 1.518, 0.821)
H8: at (-1.163, 1.334, 0.259)
H9: at (-0.775, 1.005, 1.968)
H10: at (0.544, -1.876, -1.025)

CCOC(=N)CCF:

Bonds of each atom but hydrogen, with their lengths:
C1: C2 1.508, H9 1.088, H10 1.088, H11 1.088
C2: C1 1.508, O3 1.433, H12 1.089, H13 1.090
O3: C2 1.433, C4 1.346
C4: O3 1.346, N5 1.267, C6 1.506
N5: C4 1.267, H14 1.014
C6: C4 1.506, C7 1.508, H15 1.091, H16 1.090
C7: C6 1.508, F8 1.390, H17 1.089, H18 1.088
F8: C7 1.390

Double bond: C4=N5

Angles: C1–C2–O3 107°, C2–O3–C4 116°, O3–C4–N5 121°, O3–C4–C6 110°, N5–C4–C6 129°, C4–C6–C7 115°, C6–C7–F8 110°

C1: at (-0.752, -2.613, 1.566)
C2: at (-0.137, -1.919, 0.377)
O3: at (-0.312, -0.510, 0.574)
C4: at (0.164, 0.280, -0.406)
N5: at (0.761, -0.203, -1.414)
C6: at (-0.137, 1.720, -0.082)
C7: at (0.612, 2.723, -0.922)
F8: at (0.175, 2.671, -2.241)
H9: at (-0.640, -3.690, 1.462)
H10: at (-1.812, -2.381, 1.642)
H11: at (-0.263, -2.304, 2.487)
H12: at (0.927, -2.132, 0.280)
H13: at (-0.614, -2.205, -0.560)
H14: at (1.014, 0.533, -2.064)
H15: at (-1.211, 1.884, -0.181)
H16: at (0.108, 1.889, 0.967)
H17: at (1.682, 2.521, -0.925)
H18: at (0.437, 3.734, -0.561)

N[C@H]1CC[C@H](C(F)F)C1=O:

Bonds of each atom but hydrogen, with their lengths:
N1: C2 1.446, H11 1.014, H12 1.008
C2: N1 1.446, C3 1.526, C9 1.517, H13 1.102
C3: C2 1.526, C4 1.536, H14 1.091, H15 1.088
C4: C3 1.536, C5 1.531, H16 1.087, H17 1.089
C5: C4 1.531, C6 1.504, C9 1.527, H18 1.093
C6: C5 1.504, F7 1.359, F8 1.363, H19 1.088
F7: C6 1.359
F8: C6 1.363
C9: C2 1.517, C5 1.527, O10 1.206
O10: C9 1.206

Double bond: C9=O10

Angles: N1–C2–C3 116°, N1–C2–C9 111°, C3–C2–C9 103°, C2–C3–C4 103°, C3–C4–C5 104°, C4–C5–C6 116°, C4–C5–C9 105°, C6–C5–C9 111°, C5–C6–F7 110°, C5–C6–F8 110°, F7–C6–F8 107°, C2–C9–C5 109°, C2–C9–O10 125°, C5–C9–O10 126°

N1: at (-1.488, -1.287, -1.814)
C2: at (-1.056, -0.417, -0.743)
C3: at (-0.973, -1.046, 0.645)
C4: at (-0.020, -0.112, 1.405)
C5: at (1.063, 0.213, 0.373)
C6: at (1.710, 1.565, 0.495)
F7: at (2.371, 1.663, 1.678)
F8: at (0.758, 2.540, 0.491)
C9: at (0.365, 0.059, -0.976)
O10: at (0.871, 0.250, -2.054)
H11: at (-1.096, -0.954, -2.688)
H12: at (-2.492, -1.287, -1.908)
H13: at (-1.641, 0.513, -0.658)
H14: at (-0.543, -2.044, 0.546)
H15: at (-1.943, -1.140, 1.128)
H16: at (0.388, -0.564, 2.305)
H17: at (-0.540, 0.801, 1.692)
H18: at (1.861, -0.533, 0.393)
H19: at (2.408, 1.779, -0.312)

CC(=O)/C=C\C(=O)OCc1ccc(Cl)cc1:

Bonds of each atom but hydrogen, with their lengths:
C1: C2 1.501, H17 1.088, H18 1.092, H19 1.086
C2: C1 1.501, O3 1.209, C4 1.506
O3: C2 1.209
C4: C2 1.506, C5 1.335, H20 1.084
C5: C4 1.335, C6 1.476, H21 1.080
C6: C5 1.476, O7 1.208, O8 1.343
O7: C6 1.208
O8: C6 1.343, C9 1.446
C9: O8 1.446, C10 1.499, H22 1.086, H23 1.087
C10: C9 1.499, C11 1.393, C16 1.395
C11: C10 1.393, C12 1.390, H24 1.080
C12: C11 1.390, C13 1.388, H25 1.079
C13: C12 1.388, Cl14 1.731, C15 1.388
Cl14: C13 1.731
C15: C13 1.388, C16 1.388, H26 1.080
C16: C10 1.395, C15 1.388, H27 1.082

Double bonds: C2=O3, C4=C5, C6=O7
Aromatic bonds: C10:C11, C10:C16, C11:C12, C12:C13, C13:C15, C15:C16

Angles: C1–C2–O3 123°, C1–C2–C4 117°, O3–C2–C4 119°, C2–C4–C5 126°, C4–C5–C6 122°, C5–C6–O7 125°, C5–C6–O8 111°, O7–C6–O8 124°, C6–O8–C9 115°, O8–C9–C10 112°, C9–C10–C11 121°, C9–C10–C16 120°, C11–C10–C16 119°, C10–C11–C12 121°, C11–C12–C13 119°, C12–C13–Cl14 119°, C12–C13–C15 121°, Cl14–C13–C15 119°, C13–C15–C16 119°, C10–C16–C15 121°

C1: at (3.104, 1.611, -0.265)
C2: at (2.924, 1.471, -1.749)
O3: at (3.778, 1.036, -2.486)
C4: at (1.662, 2.031, -2.350)
C5: at (0.456, 1.459, -2.334)
C6: at (0.223, 0.162, -1.669)
O7: at (1.079, -0.521, -1.160)
O8: at (-1.078, -0.170, -1.708)
C9: at (-1.413, -1.417, -1.058)
C10: at (-1.535, -1.253, 0.427)
C11: at (-0.512, -1.665, 1.278)
C12: at (-0.631, -1.514, 2.655)
C13: at (-1.783, -0.938, 3.173)
Cl14: at (-1.940, -0.747, 4.886)
C15: at (-2.814, -0.515, 2.345)
C16: at (-2.683, -0.679, 0.973)
H17: at (2.258, 1.176, 0.262)
H18: at (3.147, 2.673, -0.015)
H19: at (4.029, 1.127, 0.035)
H20: at (1.793, 2.969, -2.877)
H21: at (-0.390, 1.921, -2.821)
H22: at (-2.366, -1.692, -1.500)
H23: at (-0.659, -2.158, -1.312)
H24: at (0.385, -2.096, 0.859)
H25: at (0.156, -1.837, 3.319)
H26: at (-3.703, -0.076, 2.773)
H27: at (-3.484, -0.359, 0.319)

BCc1ccc(C(F)(F)F)cc1:

Bonds of each atom but hydrogen, with their lengths:
B1: C2 1.562, H13 1.191, H14 1.190
C2: B1 1.562, C3 1.516, H15 1.087, H16 1.087
C3: C2 1.516, C4 1.397, C12 1.397
C4: C3 1.397, C5 1.387, H17 1.081
C5: C4 1.387, C6 1.390, H18 1.081
C6: C5 1.390, C7 1.498, C11 1.391
C7: C6 1.498, F8 1.338, F9 1.338, F10 1.342
F8: C7 1.338
F9: C7 1.338
F10: C7 1.342
C11: C6 1.391, C12 1.387, H19 1.080
C12: C3 1.397, C11 1.387, H20 1.081

Aromatic bonds: C3:C4, C3:C12, C4:C5, C5:C6, C6:C11, C11:C12

Angles: B1–C2–C3 95°, C2–C3–C4 121°, C2–C3–C12 121°, C4–C3–C12 119°, C3–C4–C5 121°, C4–C5–C6 120°, C5–C6–C7 120°, C5–C6–C11 120°, C7–C6–C11 120°, C6–C7–F8 112°, C6–C7–F9 112°, C6–C7–F10 112°, F8–C7–F9 107°, F8–C7–F10 107°, F9–C7–F10 107°, C6–C11–C12 120°, C3–C12–C11 121°

B1: at (-2.943, -0.713, 0.244)
C2: at (-2.156, -0.289, 1.525)
C3: at (-0.843, -0.078, 0.798)
C4: at (0.049, -1.138, 0.619)
C5: at (1.231, -0.961, -0.085)
C6: at (1.524, 0.280, -0.639)
C7: at (2.822, 0.489, -1.357)
F8: at (2.725, 1.426, -2.307)
F9: at (3.257, -0.632, -1.943)
F10: at (3.791, 0.888, -0.519)
C11: at (0.637, 1.341, -0.491)
C12: at (-0.543, 1.156, 0.215)
H13: at (-3.447, 0.118, -0.444)
H14: at (-2.935, -1.850, -0.107)
H15: at (-2.046, -1.066, 2.277)
H16: at (-2.484, 0.640, 1.984)
H17: at (-0.183, -2.104, 1.046)
H18: at (1.919, -1.785, -0.211)
H19: at (0.865, 2.301, -0.931)
H20: at (-1.237, 1.978, 0.325)

C[S@](=O)[C@H]1C=C(C(F)F)C1:

Bonds of each atom but hydrogen, with their lengths:
C1: S2 1.795, H11 1.087, H12 1.090, H13 1.086
S2: C1 1.795, O3 1.483, C4 1.814
O3: S2 1.483
C4: S2 1.814, C5 1.510, C10 1.563, H14 1.091
C5: C4 1.510, C6 1.337, H15 1.078
C6: C5 1.337, C7 1.482, C10 1.512
C7: C6 1.482, F8 1.363, F9 1.356, H16 1.089
F8: C7 1.363
F9: C7 1.356
C10: C4 1.563, C6 1.512, H17 1.086, H18 1.090

Double bonds: S2=O3, C5=C6

Angles: C1–S2–O3 107°, C1–S2–C4 96°, O3–S2–C4 107°, S2–C4–C5 116°, S2–C4–C10 111°, C5–C4–C10 87°, C4–C5–C6 93°, C5–C6–C7 133°, C5–C6–C10 95°, C7–C6–C10 131°, C6–C7–F8 110°, C6–C7–F9 110°, F8–C7–F9 108°, C4–C10–C6 85°

C1: at (0.812, 2.514, -1.239)
S2: at (1.624, 1.332, -0.160)
O3: at (2.113, 0.230, -1.023)
C4: at (0.115, 0.737, 0.651)
C5: at (-0.859, -0.017, -0.222)
C6: at (-0.623, -1.181, 0.393)
C7: at (-1.130, -2.558, 0.186)
F8: at (-1.617, -3.054, 1.358)
F9: at (-2.148, -2.551, -0.709)
C10: at (0.376, -0.621, 1.380)
H11: at (0.117, 1.982, -1.884)
H12: at (0.300, 3.264, -0.637)
H13: at (1.588, 2.985, -1.836)
H14: at (-0.271, 1.550, 1.267)
H15: at (-1.492, 0.273, -1.045)
H16: at (-0.368, -3.249, -0.172)
H17: at (0.069, -0.641, 2.422)
H18: at (1.394, -0.994, 1.272)